Computed positions (Å) and forces (eV/Å, ±0.009), distorted molecules. Atoms in the order of the SMILES, hydrogens last

C#CC[C@H](C#N)COC:

Energy above the relaxed shape: 0.870 eV

atom  x (Å)   y (Å)   z (Å)   Fx (eV/Å)  Fy (eV/Å)  Fz (eV/Å)
C1    -1.675  -2.462  0.307   2.528      6.108      -5.466
C2    -1.291  -1.521  -0.543  -4.281     -9.944     8.841
C3    -0.863  -0.567  -1.380  1.438      3.320      -2.928
C4    0.590   -0.142  -1.103  0.273      0.218      -0.115
C5    1.520   -1.256  -1.304  -0.020     -0.011     -0.008
N6    2.259   -2.132  -1.453  0.000      0.008      0.000
C7    0.767   0.421   0.301   0.000      0.011      0.027
O8    -0.061  1.552   0.397   0.007      -0.005     -0.020
C9    0.006   2.135   1.681   -0.004     0.019      0.005
H10   -1.989  -3.223  0.977   -0.028     -0.042     0.018
H11   -1.487  0.319   -1.275  0.034      0.208      -0.142
H12   -0.945  -0.919  -2.407  0.061      0.145      -0.209
H13   0.853   0.642   -1.815  0.020      -0.001     0.003
H14   0.487   -0.335  1.042   -0.012     -0.012     0.010
H15   1.817   0.691   0.464   -0.010     -0.004     -0.018
H16   -0.650  3.000   1.674   0.006      -0.013     0.008
H17   -0.327  1.431   2.449   -0.005     -0.005     -0.004
H18   1.025   2.455   1.913   -0.005     -0.001     -0.002

O=CC[C@H](Cl)CO:

Energy above the relaxed shape: 0.348 eV

atom  x (Å)   y (Å)   z (Å)   Fx (eV/Å)  Fy (eV/Å)  Fz (eV/Å)
O1    -0.790  1.538   -1.653  -3.316     -1.189     -3.483
C2    -0.035  1.789   -0.823  4.288      1.572      4.448
C3    0.224   1.002   0.482   -0.916     0.609      -0.792
C4    -0.616  -0.238  0.470   0.604      -1.043     1.295
Cl5   -0.500  -0.961  2.198   -0.217     0.256      -0.794
C6    -0.115  -1.328  -0.473  -0.914     -0.687     0.722
O7    1.228   -1.655  -0.282  0.446      -1.096     2.099
H8    0.649   2.683   -0.849  -0.378     -0.147     -0.333
H9    -0.028  1.676   1.324   0.112      -0.331     -0.392
H10   1.281   0.769   0.538   0.181      -0.046     0.021
H11   -1.666  -0.050  0.306   -0.199     0.106      0.013
H12   -0.156  -0.961  -1.466  -0.335     0.391      -0.986
H13   -0.806  -2.214  -0.380  0.705      0.742      -0.100
H14   1.296   -2.086  0.626   -0.062     0.864      -1.721

N/C=C(/CO)C1CC1:

Energy above the relaxed shape: 1.184 eV

atom  x (Å)   y (Å)   z (Å)   Fx (eV/Å)  Fy (eV/Å)  Fz (eV/Å)
N1    2.012   1.344   -0.230  3.873      0.166      -0.192
C2    1.339   0.357   -0.925  2.757      0.106      -1.989
C3    0.118   -0.006  -0.659  -2.381     -3.255     1.080
C4    -0.602  -1.088  -1.565  2.696      4.388      0.481
O5    -1.657  -0.428  -2.143  -1.725     0.712      -1.426
C6    -0.582  0.398   0.642   -0.347     0.441      -2.842
C7    0.009   0.253   1.987   0.655      -3.618     -2.718
C8    -1.168  -0.591  1.581   -2.625     -0.093     0.895
H9    1.706   1.496   0.704   -0.461     0.035      0.562
H10   3.095   1.214   -0.200  -2.834     0.294      -0.252
H11   1.922   -0.030  -1.842  -1.137     0.585      1.493
H12   -0.966  -1.848  -1.010  -1.213     -2.449     1.802
H13   0.105   -1.451  -2.282  0.540      -0.363     -0.556
H14   -1.321  0.377   -2.566  -0.160     -0.489     0.259
H15   -1.215  1.267   0.449   0.166      -0.090     0.471
H16   -0.145  1.008   2.584   -0.631     3.575      3.390
H17   0.941   -0.265  2.038   0.484      -0.114     0.155
H18   -2.205  -0.265  2.018   2.130      -0.858     -0.815
H19   -1.087  -1.684  1.401   0.212      1.026      0.202

C[C@H](O)[C@@H](O)CCl:

Energy above the relaxed shape: 0.237 eV

atom  x (Å)   y (Å)   z (Å)   Fx (eV/Å)  Fy (eV/Å)  Fz (eV/Å)
C1    -0.450  1.759   -0.389  0.026      0.001      -0.014
C2    0.558   0.758   0.129   0.070      -0.049     -0.018
O3    1.794   1.054   -0.493  0.022      0.056      0.000
C4    0.182   -0.685  -0.178  -0.710     0.278      -0.110
O5    1.280   -1.464  0.265   -0.421     0.019      0.116
C6    -1.161  -1.059  0.495   4.588      -2.777     2.236
Cl7   -1.443  -2.823  0.171   -0.195     0.409      -0.040
H8    -0.630  1.601   -1.452  -0.001     0.002      0.002
H9    -0.052  2.763   -0.257  -0.010     -0.011     0.004
H10   -1.395  1.693   0.147   -0.020     0.003      0.013
H11   0.659   0.852   1.218   -0.006     0.003      -0.015
H12   2.389   0.328   -0.287  -0.002     -0.010     -0.002
H13   0.055   -0.790  -1.260  0.080      0.008      -0.034
H14   1.085   -2.387  0.083   -0.017     -0.011     0.003
H15   -0.990  -1.020  1.602   -0.496     0.199      -0.946
H16   -1.949  -0.534  0.177   -2.906     1.880      -1.199

O/C(=C\C(F)(F)F)COC(F)(F)F:

Energy above the relaxed shape: 0.690 eV

atom  x (Å)   y (Å)   z (Å)   Fx (eV/Å)  Fy (eV/Å)  Fz (eV/Å)
O1    0.726   -0.692  -1.920  0.831      1.224      0.752
C2    0.125   -0.321  -0.757  0.674      -1.028     -1.281
C3    -1.024  -0.793  -0.299  -0.817     0.936      2.504
C4    -2.004  -1.754  -0.885  3.511      0.393      -1.220
F5    -1.548  -2.143  -2.132  0.609      -0.916     0.353
F6    -3.119  -1.246  -1.183  -3.533     1.611      0.189
F7    -2.182  -2.794  -0.115  -0.108     -0.963     0.280
C8    1.041   0.636   -0.073  0.017      -0.760     1.377
O9    0.464   0.971   1.205   -0.678     -0.288     -0.480
C10   1.194   1.795   1.929   -2.152     3.067      -0.669
F11   1.309   3.037   1.214   0.615      -1.995     1.283
F12   0.505   2.122   3.038   0.939      -0.596     -0.696
F13   2.364   1.325   2.216   0.995      0.255      0.361
H14   0.195   -1.316  -2.374  -0.872     -0.904     -0.615
H15   -1.280  -0.390  0.716   -0.043     -0.589     -1.152
H16   1.992   0.138   0.210   -0.352     0.341      -1.027
H17   1.139   1.512   -0.700  0.364      0.212      0.039

c1cc([C@@H]2C=C[C@H](C3CC3)C=C2)ccn1:

Energy above the relaxed shape: 0.561 eV

atom  x (Å)   y (Å)   z (Å)   Fx (eV/Å)  Fy (eV/Å)  Fz (eV/Å)
C1    4.168   -1.756  -0.797  0.012      -0.010     0.010
C2    2.913   -1.696  -1.395  -0.006     -0.019     -0.044
C3    1.888   -1.010  -0.758  -0.025     0.011      0.014
C4    0.498   -0.908  -1.354  -0.062     -0.042     -0.132
C5    0.146   0.528   -1.625  -0.062     -0.123     0.135
C6    -0.917  1.143   -1.109  -1.363     -0.045     -0.073
C7    -2.021  0.497   -0.241  8.573      -0.653     3.618
C8    -1.996  1.250   1.123   -0.901     -0.246     -0.946
C9    -2.877  2.462   1.207   -0.025     0.120      0.116
C10   -3.269  1.193   1.916   -0.033     0.066      0.154
C11   -1.568  -0.951  0.059   -1.170     0.570      -0.415
C12   -0.507  -1.571  -0.454  0.029      0.201      -0.049
C13   2.185   -0.413  0.465   -0.013     0.021      0.019
C14   3.467   -0.527  0.981   0.015      -0.014     0.006
N15   4.460   -1.188  0.373   -0.002     0.019      0.010
H16   4.977   -2.288  -1.281  -0.006     0.000      -0.005
H17   2.744   -2.183  -2.347  0.002      0.010      0.015
H18   0.524   -1.447  -2.307  0.011      -0.006     0.004
H19   0.823   1.076   -2.271  0.041      0.044      0.127
H20   -1.094  2.187   -1.341  0.115      0.049      -0.056
H21   -2.897  0.544   -0.645  -5.268     0.301      -2.397
H22   -1.074  1.282   1.690   0.055      -0.189     -0.306
H23   -3.435  2.731   0.321   0.030      0.019      0.024
H24   -2.545  3.297   1.806   -0.038     -0.005     0.000
H25   -3.201  1.172   2.993   -0.025     0.019      0.005
H26   -4.086  0.622   1.501   0.004      -0.014     0.018
H27   -2.240  -1.496  0.712   0.057      -0.119     0.043
H28   -0.325  -2.612  -0.215  0.049      0.043      0.123
H29   1.424   0.135   1.007   0.009      -0.007     -0.011
H30   3.716   -0.070  1.930   -0.004     0.000      -0.006